Distorted molecules, computed positions (Å) and forces (eV/Å, ±0.009). Atoms in the order of the SMILES, hydrogens last

## C[C@@H](OS(C)(=O)=O)[Si](C)(C)C

Energy above the relaxed shape: 4.743 eV

atom x y z Fx Fy Fz
C1 1.378 -1.703 -0.403 0.101 0.713 -0.527
C2 0.426 -0.587 -0.433 -1.327 2.300 -4.238
O3 -0.905 -0.893 0.046 -1.430 -0.828 0.069
S4 -2.067 -1.365 -1.061 -2.930 17.100 6.463
C5 -3.201 -1.912 0.135 -1.966 1.599 0.150
O6 -2.407 -0.087 -1.851 0.217 -4.445 3.056
O7 -1.589 -2.358 -1.705 5.551 -12.990 -8.708
Si8 0.865 1.064 0.415 3.492 -0.710 -3.985
C9 -0.382 2.233 -0.041 0.425 5.405 -1.749
C10 1.107 0.813 2.125 -0.271 -7.209 -1.309
C11 2.618 1.579 -0.377 -0.833 0.178 5.929
H12 1.565 -2.010 0.553 0.813 -0.729 2.654
H13 2.289 -1.480 -0.918 0.540 0.418 -0.161
H14 0.956 -2.505 -0.885 -0.950 -2.080 -1.280
H15 0.255 -0.388 -1.670 0.574 0.075 3.091
H16 -4.087 -2.150 -0.576 1.003 0.250 1.774
H17 -3.379 -0.983 0.834 -0.045 -2.080 -1.352
H18 -2.803 -2.798 0.684 -0.307 0.832 -0.671
H19 -0.193 3.375 0.388 -0.183 -2.854 -0.845
H20 -0.542 2.444 -1.174 0.337 -0.788 1.917
H21 -1.280 1.962 0.385 -2.278 -0.585 0.686
H22 1.861 0.035 2.394 -0.381 0.791 -0.346
H23 0.177 0.410 2.430 -1.120 -0.388 0.848
H24 1.261 1.635 2.553 1.430 6.560 3.869
H25 3.319 0.706 -0.219 -0.216 1.640 0.146
H26 2.533 1.795 -1.321 -0.609 0.477 -5.620
H27 2.833 2.692 -0.006 0.364 -2.649 0.139

## C[Si](C)(C)C/C=C/CCl

Energy above the relaxed shape: 1.768 eV

atom x y z Fx Fy Fz
C1 1.111 -1.628 0.607 1.248 5.609 -0.497
Si2 -0.181 -1.092 -0.629 -1.529 -1.575 0.106
C3 -1.896 -1.316 0.171 -0.978 2.037 -0.306
C4 -0.115 -2.214 -2.171 -5.292 -1.024 4.531
C5 -0.045 0.667 -1.138 -1.584 0.958 1.891
C6 -0.234 1.607 0.074 0.281 -2.897 -4.150
C7 0.752 2.190 0.627 5.693 0.264 0.041
C8 0.662 3.022 1.753 -2.829 0.738 4.142
Cl9 1.381 2.218 3.296 -0.240 -0.215 -0.482
H10 1.152 -0.835 1.468 -0.251 -1.760 -1.194
H11 2.104 -1.500 0.130 -0.339 0.044 0.036
H12 1.108 -2.585 0.900 -0.509 -3.438 1.472
H13 -2.803 -1.038 -0.471 1.384 -0.418 0.526
H14 -2.059 -0.720 1.108 0.438 -0.435 -0.694
H15 -2.007 -2.328 0.446 -0.234 -1.323 0.333
H16 -0.280 -3.269 -1.864 0.292 0.629 -0.303
H17 -0.883 -1.937 -2.844 -0.987 0.241 -0.666
H18 0.717 -2.072 -2.609 6.173 0.555 -3.200
H19 -0.805 0.924 -1.861 -0.271 -0.193 -0.353
H20 0.883 0.807 -1.576 1.907 0.573 -0.846
H21 -1.186 1.771 0.375 -2.851 0.447 1.011
H22 1.845 1.980 0.327 -1.826 0.213 0.078
H23 1.221 3.906 1.866 0.488 1.137 -0.841
H24 -0.435 3.213 2.074 1.813 -0.168 -0.635

## OCC[C@@H]1O[C@@H]1CCO

Energy above the relaxed shape: 1.205 eV

atom x y z Fx Fy Fz
O1 -0.170 1.640 -1.627 1.679 -0.463 0.614
C2 -1.477 1.437 -1.225 -1.303 3.397 -0.081
C3 -1.680 0.442 -0.185 0.359 -4.623 -3.547
C4 -0.911 -0.896 -0.715 -3.886 2.195 0.362
O5 -1.115 -2.115 0.059 -1.254 0.105 0.386
C6 0.134 -1.517 -0.032 3.388 -1.571 1.761
C7 0.803 -1.099 1.312 -1.156 4.693 -4.433
C8 2.051 -0.215 0.979 -1.826 -0.274 3.543
O9 1.599 1.064 0.610 0.422 0.605 -0.556
H10 0.396 1.472 -0.838 -0.278 0.226 -0.838
H11 -1.849 2.428 -0.769 0.007 -1.056 -0.926
H12 -2.063 1.212 -2.128 0.090 0.090 0.353
H13 -1.295 0.654 0.718 1.145 1.093 3.135
H14 -2.731 0.216 -0.148 -0.391 -0.195 0.362
H15 -1.111 -1.131 -1.748 0.404 0.389 -0.363
H16 0.772 -2.136 -0.651 0.585 0.134 -0.023
H17 0.073 -0.459 1.830 0.422 -0.506 0.330
H18 1.094 -1.911 1.800 0.933 -3.414 2.251
H19 2.613 -0.119 1.936 -0.066 -0.103 -0.586
H20 2.658 -0.678 0.281 1.174 -0.776 -1.676
H21 2.394 1.605 0.517 -0.445 0.055 -0.066

## C=CO[C@@H](/C=C\CC)c1ccc(C)cc1

Energy above the relaxed shape: 0.422 eV

atom x y z Fx Fy Fz
C1 0.511 3.303 -0.917 -0.583 -1.152 0.457
C2 -0.768 3.089 -1.259 0.404 -0.376 0.516
O3 -1.568 2.066 -0.883 -0.057 -0.792 0.746
C4 -1.040 1.094 0.089 0.502 0.287 -1.602
C5 -2.217 0.308 0.579 0.911 0.486 -1.133
C6 -2.390 -0.086 1.822 -1.074 -0.205 0.694
C7 -1.546 0.193 3.015 1.849 -0.359 -0.632
C8 -0.840 -1.119 3.488 -0.138 0.972 -0.460
C9 0.010 0.192 -0.618 -0.322 0.299 1.187
C10 1.121 -0.262 0.111 -0.931 -0.345 -2.668
C11 2.013 -1.122 -0.511 -1.553 0.328 -0.618
C12 1.792 -1.593 -1.810 1.770 -0.485 0.299
C13 2.819 -2.536 -2.447 -1.852 -0.282 0.459
C14 0.715 -1.125 -2.517 -0.698 -0.294 -0.815
C15 -0.172 -0.251 -1.912 -1.265 0.678 -0.786
H16 1.137 2.637 -0.320 -0.471 0.150 -0.199
H17 0.960 4.176 -1.266 0.640 1.221 -0.554
H18 -1.334 3.755 -1.891 0.123 0.169 -0.067
H19 -0.555 1.648 0.889 0.040 0.041 0.035
H20 -2.881 -0.002 -0.213 -0.223 -0.044 0.009
H21 -3.304 -0.664 1.980 0.296 -0.041 0.258
H22 -0.754 0.952 2.784 -0.700 -0.587 0.152
H23 -2.132 0.599 3.811 -0.464 0.162 0.556
H24 -0.198 -1.544 2.712 -0.113 0.203 0.013
H25 -1.591 -1.843 3.723 -0.395 -0.542 0.237
H26 -0.244 -0.924 4.367 0.151 -0.014 0.251
H27 1.231 0.072 1.076 0.509 0.571 2.125
H28 2.815 -1.484 0.033 1.623 -0.647 0.906
H29 3.509 -2.960 -1.739 0.148 -0.065 0.343
H30 2.274 -3.346 -2.945 0.206 0.005 0.126
H31 3.355 -2.031 -3.199 0.779 0.680 -0.894
H32 0.501 -1.485 -3.538 0.261 0.258 0.602
H33 -1.043 0.121 -2.487 0.624 -0.282 0.457

## CSC[C@@H](N=O)B(O)O

Energy above the relaxed shape: 1.579 eV

atom x y z Fx Fy Fz
C1 1.562 -1.629 1.727 2.252 3.956 9.277
S2 1.979 0.195 1.494 -2.133 -1.370 0.008
C3 0.233 0.707 0.944 2.709 -0.701 -2.513
C4 -0.014 0.203 -0.561 -3.727 0.370 4.777
N5 -0.563 -1.244 -0.433 0.975 2.436 -0.283
O6 -0.564 -1.698 -1.536 -0.456 -1.814 -1.222
B7 -1.157 1.121 -1.288 1.299 1.622 1.915
O8 -1.676 0.706 -2.427 -1.243 0.401 -0.915
O9 -1.418 2.428 -0.765 1.444 -3.298 0.018
H10 0.638 -1.739 2.403 1.507 0.288 -0.967
H11 2.503 -2.064 2.300 -2.003 0.774 -1.143
H12 1.434 -2.093 0.928 -1.030 -3.823 -7.122
H13 -0.532 0.432 1.629 -0.475 -0.421 0.483
H14 0.354 1.758 0.896 -0.266 1.091 0.136
H15 0.832 0.212 -1.141 2.080 -0.221 -1.233
H16 -1.525 -0.211 -2.631 0.312 -0.396 -0.122
H17 -1.988 2.838 -1.372 -1.247 1.106 -1.093

## C=C(/C=C/OC)[S@@](C)=O

Energy above the relaxed shape: 1.646 eV

atom x y z Fx Fy Fz
C1 0.557 -0.849 2.160 1.057 0.562 7.264
C2 0.140 -0.706 0.986 0.332 -2.656 -4.962
C3 -0.526 0.366 0.411 -1.854 0.079 -4.964
C4 -1.044 0.398 -0.908 3.471 -4.907 4.325
O5 -1.659 1.337 -1.445 -2.657 3.204 -3.144
C6 -1.920 2.515 -0.750 2.788 3.556 -2.379
S7 0.594 -2.166 -0.075 -0.071 -1.976 2.523
C8 1.961 -1.447 -0.903 2.606 -1.220 -0.784
O9 1.157 -3.214 0.941 -0.884 1.996 -2.199
H10 1.047 -1.697 2.690 -0.386 0.595 -1.229
H11 0.251 -0.015 2.839 0.494 -0.662 -0.300
H12 -0.572 1.230 0.948 -0.266 2.191 1.572
H13 -0.955 -0.508 -1.563 -0.133 0.948 0.666
H14 -2.413 3.290 -1.484 0.475 -1.946 1.574
H15 -0.887 3.042 -0.524 -1.848 -1.055 -0.034
H16 -2.423 2.314 0.135 -1.170 -0.098 1.526
H17 1.698 -0.545 -1.429 -0.325 0.193 -0.267
H18 2.796 -1.204 -0.188 -0.904 -0.366 -0.500
H19 2.351 -2.261 -1.649 -0.723 1.567 1.311

## C=C(CO/C=C\C#N)C(=O)OC

Energy above the relaxed shape: 0.318 eV

atom x y z Fx Fy Fz
C1 -0.456 -1.093 0.657 -0.005 -1.665 1.519
C2 -0.367 -0.208 -0.291 0.329 0.369 -2.930
C3 -0.323 1.254 -0.099 -1.105 1.292 -1.458
O4 -0.289 1.610 1.239 0.544 0.264 1.563
C5 0.942 1.561 1.802 -0.655 0.034 -0.028
C6 1.133 1.609 3.130 0.261 0.189 -0.219
C7 0.063 1.680 4.058 -1.483 -0.129 1.166
N8 -0.823 1.689 4.830 1.322 0.047 -1.114
C9 -0.311 -0.606 -1.765 -0.425 2.773 -0.869
O10 -0.305 0.245 -2.683 0.146 -1.864 2.118
O11 -0.342 -1.898 -1.966 0.039 -0.700 -0.714
C12 -0.329 -2.281 -3.368 2.246 0.428 0.745
H13 -0.503 -0.772 1.693 -0.039 -0.191 -0.124
H14 -0.457 -2.164 0.425 -0.071 0.558 0.185
H15 0.512 1.715 -0.638 0.017 -0.219 -0.019
H16 -1.244 1.744 -0.536 0.916 -0.630 0.459
H17 1.762 1.498 1.104 0.225 -0.009 -0.014
H18 2.144 1.646 3.510 -0.101 -0.072 -0.035
H19 -1.178 -1.942 -3.870 -1.255 0.701 -0.656
H20 0.604 -1.917 -3.851 -0.776 0.025 0.336
H21 -0.283 -3.333 -3.355 -0.132 -1.202 0.085

## FCC1=C[C@@H](c2ccncc2)C1

Energy above the relaxed shape: 2.926 eV

atom x y z Fx Fy Fz
F1 3.878 -0.049 2.125 -0.005 -0.002 -0.005
C2 2.580 0.390 2.371 0.011 -0.013 0.028
C3 1.667 -0.147 1.337 -0.041 -0.029 -0.013
C4 0.551 -0.889 1.373 0.016 0.055 -0.011
C5 0.385 -0.924 -0.135 -0.041 0.390 0.385
C6 -0.851 -0.312 -0.720 2.048 -6.034 -3.913
C7 -1.557 0.693 -0.438 6.163 6.556 12.673
C8 -2.559 1.375 -0.772 -5.706 1.898 -3.874
N9 -3.144 0.867 -1.861 -1.476 0.148 -1.323
C10 -2.586 -0.229 -2.379 -0.229 -0.004 -0.228
C11 -1.457 -0.847 -1.853 0.354 -1.353 -0.962
C12 1.681 -0.032 -0.172 -0.028 0.040 0.000
H13 2.291 0.049 3.365 -0.001 0.001 -0.022
H14 2.604 1.480 2.354 -0.013 0.008 -0.009
H15 -0.036 -1.318 2.174 -0.005 0.003 0.004
H16 0.548 -1.913 -0.566 -0.122 0.068 -0.053
H17 -1.012 1.292 0.712 -1.308 -1.447 -2.792
H18 -3.020 2.262 -0.358 0.449 -0.188 0.263
H19 -3.069 -0.636 -3.258 0.036 0.002 0.034
H20 -1.059 -1.736 -2.321 -0.076 -0.109 -0.190
H21 2.535 -0.482 -0.676 -0.021 -0.007 -0.003
H22 1.507 0.969 -0.566 -0.009 0.016 0.010